Conformers (calculated, gas phase, atoms numbered as in the SMILES, hydrogens last, machine-learned potential, ±0.4 kJ/mol):

**O=C(N[C@H]1C[C@]23CCCC[C@@H]2CNC[C@@H]13)c1ccno1**

{"conformer": "1", "shape": "O1-C2-N3-C4 2°; C2-N3-C4-C5 -163°; O1-C2-C16-C17 0°", "energy_above_the_lowest_kj_per_mol": 0.00}
{"conformer": "2", "shape": "O1-C2-N3-C4 -2°; C2-N3-C4-C5 78°; O1-C2-C16-C17 0°", "energy_above_the_lowest_kj_per_mol": 7.20}
{"conformer": "3", "shape": "O1-C2-N3-C4 3°; C2-N3-C4-C5 -165°; O1-C2-C16-C17 0°", "energy_above_the_lowest_kj_per_mol": 7.28}
{"conformer": "4", "shape": "O1-C2-N3-C4 167°; C2-N3-C4-C5 -150°; O1-C2-C16-C17 -22°", "energy_above_the_lowest_kj_per_mol": 16.90}
{"conformer": "5", "shape": "O1-C2-N3-C4 -2°; C2-N3-C4-C5 76°; O1-C2-C16-C17 -163°", "energy_above_the_lowest_kj_per_mol": 18.47}

**O=C(N[C@H]1C[C@]23CCCC[C@@H]2CNC[C@@H]3CS1)c1ccncn1**

{"conformer": "1", "shape": "O1-C2-N3-C4 -1°; C2-N3-C4-C5 71°; O1-C2-C18-C19 1°; N3 on C4 axial; C7 on C6 axial; C11 on C6 equatorial; C14 on C15 axial; C5 on C6 axial; C15 on C6 equatorial; C12 on C11 equatorial; C5 on C6 axial; C7 on C6 equatorial; C10 on C11 equatorial; C16 on C15 equatorial", "energy_above_the_lowest_kj_per_mol": 0.00}
{"conformer": "2", "shape": "O1-C2-N3-C4 -4°; C2-N3-C4-C5 67°; O1-C2-C18-C19 -1°", "energy_above_the_lowest_kj_per_mol": 25.80}
{"conformer": "3", "shape": "O1-C2-N3-C4 -168°; C2-N3-C4-C5 61°; O1-C2-C18-C19 18°; N3 on C4 axial; C7 on C6 axial; C11 on C6 equatorial; C14 on C15 axial; C5 on C6 axial; C15 on C6 equatorial; C12 on C11 equatorial; C5 on C6 axial; C7 on C6 equatorial; C10 on C11 equatorial; C16 on C15 equatorial", "energy_above_the_lowest_kj_per_mol": 33.71}

**O=C(N[C@H]1C[C@H]2[C@H](CN[C@H]2CCC[C@H]2CCCN2)CS1)C1CCC1**

{"conformer": "1", "shape": "O1-C2-N3-C4 -6°; C2-N3-C4-C5 63°; N9-C10-C11-C12 177°; C10-C11-C12-C13 173°; C11-C12-C13-C14 59°; N3 on C4 axial; C10 on C6 equatorial; C8 on C7 axial", "energy_above_the_lowest_kj_per_mol": 0.00}
{"conformer": "2", "shape": "O1-C2-N3-C4 -4°; C2-N3-C4-C5 92°; N9-C10-C11-C12 -64°; C10-C11-C12-C13 180°; C11-C12-C13-C14 175°", "energy_above_the_lowest_kj_per_mol": 2.09}
{"conformer": "3", "shape": "O1-C2-N3-C4 -1°; C2-N3-C4-C5 76°; N9-C10-C11-C12 -173°; C10-C11-C12-C13 -174°; C11-C12-C13-C14 -65°", "energy_above_the_lowest_kj_per_mol": 6.94}
{"conformer": "4", "shape": "O1-C2-N3-C4 -7°; C2-N3-C4-C5 71°; N9-C10-C11-C12 -85°; C10-C11-C12-C13 60°; C11-C12-C13-C14 166°; N3 on C4 axial; C10 on C6 equatorial; C8 on C7 axial", "energy_above_the_lowest_kj_per_mol": 8.62}
{"conformer": "5", "shape": "O1-C2-N3-C4 -4°; C2-N3-C4-C5 82°; N9-C10-C11-C12 -58°; C10-C11-C12-C13 -57°; C11-C12-C13-C14 -173°", "energy_above_the_lowest_kj_per_mol": 11.87}

**O=C(N[C@H]1C[C@H]2[C@H](CN[C@H]2CCC[C@@H]2CCCN2)CS1)C1CCC1**

{"conformer": "1", "shape": "O1-C2-N3-C4 -11°; C2-N3-C4-C5 75°; N9-C10-C11-C12 -65°; C10-C11-C12-C13 -174°; C11-C12-C13-C14 -61°; N3 on C4 axial; C10 on C6 equatorial; C8 on C7 axial", "energy_above_the_lowest_kj_per_mol": 0.00}
{"conformer": "2", "shape": "O1-C2-N3-C4 -12°; C2-N3-C4-C5 151°; N9-C10-C11-C12 177°; C10-C11-C12-C13 58°; C11-C12-C13-C14 56°; N3 on C4 axial; C10 on C6 equatorial; C8 on C7 axial", "energy_above_the_lowest_kj_per_mol": 1.57}
{"conformer": "3", "shape": "O1-C2-N3-C4 -9°; C2-N3-C4-C5 77°; N9-C10-C11-C12 -58°; C10-C11-C12-C13 -59°; C11-C12-C13-C14 -175°; N3 on C4 axial; C10 on C6 equatorial; C8 on C7 axial", "energy_above_the_lowest_kj_per_mol": 2.11}
{"conformer": "4", "shape": "O1-C2-N3-C4 -4°; C2-N3-C4-C5 83°; N9-C10-C11-C12 -66°; C10-C11-C12-C13 176°; C11-C12-C13-C14 57°", "energy_above_the_lowest_kj_per_mol": 2.26}
{"conformer": "5", "shape": "O1-C2-N3-C4 163°; C2-N3-C4-C5 156°; N9-C10-C11-C12 -66°; C10-C11-C12-C13 176°; C11-C12-C13-C14 58°; N3 on C4 axial; C10 on C6 equatorial; C8 on C7 axial", "energy_above_the_lowest_kj_per_mol": 7.51}

**O=C(N[C@H]1C[C@H]2[C@@H](CN[C@@H]2CCC[C@@H]2CCCN2)CS1)C1CCC1**

{"conformer": "1", "shape": "O1-C2-N3-C4 -11°; C2-N3-C4-C5 77°; N9-C10-C11-C12 63°; C10-C11-C12-C13 180°; C11-C12-C13-C14 -179°; N3 on C4 axial; C10 on C6 equatorial; C8 on C7 equatorial", "energy_above_the_lowest_kj_per_mol": 0.00}
{"conformer": "2", "shape": "O1-C2-N3-C4 -7°; C2-N3-C4-C5 73°; N9-C10-C11-C12 85°; C10-C11-C12-C13 -58°; C11-C12-C13-C14 -58°; N3 on C4 axial; C10 on C6 equatorial; C8 on C7 equatorial", "energy_above_the_lowest_kj_per_mol": 1.49}
{"conformer": "3", "shape": "O1-C2-N3-C4 -6°; C2-N3-C4-C5 73°; N9-C10-C11-C12 67°; C10-C11-C12-C13 -172°; C11-C12-C13-C14 -58°; N3 on C4 axial; C10 on C6 equatorial; C8 on C7 equatorial", "energy_above_the_lowest_kj_per_mol": 1.70}
{"conformer": "4", "shape": "O1-C2-N3-C4 -6°; C2-N3-C4-C5 73°; N9-C10-C11-C12 59°; C10-C11-C12-C13 57°; C11-C12-C13-C14 56°; N3 on C4 axial; C10 on C6 equatorial; C8 on C7 equatorial", "energy_above_the_lowest_kj_per_mol": 4.63}
{"conformer": "5", "shape": "O1-C2-N3-C4 -10°; C2-N3-C4-C5 77°; N9-C10-C11-C12 60°; C10-C11-C12-C13 57°; C11-C12-C13-C14 56°; N3 on C4 axial; C10 on C6 equatorial; C8 on C7 equatorial", "energy_above_the_lowest_kj_per_mol": 5.46}

**O=C(N[C@H]1C[C@@H]2C[C@@H]21)c1nncs1**

{"conformer": "1", "shape": "O1-C2-N3-C4 -3°; C2-N3-C4-C5 139°; O1-C2-C9-N10 179°", "energy_above_the_lowest_kj_per_mol": 0.00}
{"conformer": "2", "shape": "O1-C2-N3-C4 3°; C2-N3-C4-C5 -53°; O1-C2-C9-N10 -179°", "energy_above_the_lowest_kj_per_mol": 5.21}
{"conformer": "3", "shape": "O1-C2-N3-C4 -179°; C2-N3-C4-C5 77°; O1-C2-C9-N10 178°", "energy_above_the_lowest_kj_per_mol": 19.90}
{"conformer": "4", "shape": "O1-C2-N3-C4 179°; C2-N3-C4-C5 84°; O1-C2-C9-N10 171°", "energy_above_the_lowest_kj_per_mol": 19.97}
{"conformer": "5", "shape": "O1-C2-N3-C4 177°; C2-N3-C4-C5 -178°; O1-C2-C9-N10 -177°", "energy_above_the_lowest_kj_per_mol": 20.73}